**Calculated conformers (isolated molecules, atoms numbered as in the SMILES, hydrogens last, ±0.4 kJ/mol)**

**COC(=O)CP(=O)(O)O**

conformer: shape | relative energy (kJ/mol)
1: C1-O2-C3-O4 0°; O2-C3-C5-P6 -140°; C3-C5-P6-O7 -177°; C5-P6-O8-H15 137°; C5-P6-O9-H16 37°; hydrogen bond O9-H···O4 1.88 Å | 0.00
2: C1-O2-C3-O4 1°; O2-C3-C5-P6 137°; C3-C5-P6-O7 -72°; C5-P6-O8-H15 122°; C5-P6-O9-H16 -44°; hydrogen bond O9-H···O4 1.92 Å | 0.96
3: C1-O2-C3-O4 1°; O2-C3-C5-P6 52°; C3-C5-P6-O7 170°; C5-P6-O8-H15 137°; C5-P6-O9-H16 42° | 11.03
4: C1-O2-C3-O4 -2°; O2-C3-C5-P6 -89°; C3-C5-P6-O7 177°; C5-P6-O8-H15 -165°; C5-P6-O9-H16 109° | 17.74

**COCP(=O)(O)O**

1: C1-O2-C3-P4 179°; O2-C3-P4-O5 166°; C3-P4-O6-H13 -36°; C3-P4-O7-H14 -137°; hydrogen bond O6-H···O2 2.20 Å | 0.00
2: C1-O2-C3-P4 -85°; O2-C3-P4-O5 60°; C3-P4-O6-H13 104°; C3-P4-O7-H14 -160° | 0.36
3: C1-O2-C3-P4 -98°; O2-C3-P4-O5 -168°; C3-P4-O6-H13 145°; C3-P4-O7-H14 37°; hydrogen bond O7-H···O2 2.29 Å | 2.84
4: C1-O2-C3-P4 174°; O2-C3-P4-O5 -84°; C3-P4-O6-H13 129°; C3-P4-O7-H14 -46°; hydrogen bond O7-H···O2 2.28 Å | 2.85

**N#CCP(=O)(O)O**

1: C2-C3-P4-O5 67°; C3-P4-O6-H10 -154°; C3-P4-O7-H11 105° | 0.00
2: C2-C3-P4-O5 -173°; C3-P4-O6-H10 66°; C3-P4-O7-H11 142° | 2.33
3: C2-C3-P4-O5 -180°; C3-P4-O6-H10 -134°; C3-P4-O7-H11 141° | 2.68

**NCCP(=O)(O)O**

1: H8-N1-C2-C3 -166°; N1-C2-C3-P4 65°; C2-C3-P4-O5 67°; C3-P4-O6-H14 35°; C3-P4-O7-H15 -122°; hydrogen bond O6-H···N1 1.82 Å | 0.00
2: H8-N1-C2-C3 -167°; N1-C2-C3-P4 62°; C2-C3-P4-O5 180°; C3-P4-O6-H14 26°; C3-P4-O7-H15 135°; hydrogen bond O6-H···N1 1.79 Å | 0.00
3: H8-N1-C2-C3 -62°; N1-C2-C3-P4 73°; C2-C3-P4-O5 -49°; C3-P4-O6-H14 -157°; C3-P4-O7-H15 120°; hydrogen bond N1-H···O5 2.29 Å | 15.51
4: H8-N1-C2-C3 53°; N1-C2-C3-P4 -68°; C2-C3-P4-O5 50°; C3-P4-O6-H14 -146°; C3-P4-O7-H15 139° | 16.70
5: H8-N1-C2-C3 61°; N1-C2-C3-P4 73°; C2-C3-P4-O5 179°; C3-P4-O6-H14 153°; C3-P4-O7-H15 -135° | 22.77

**O=P(O)(O)CB(O)O**

1: O1-P2-O3-H9 41°; O1-P2-O4-H10 10°; O1-P2-C5-B6 41°; P2-C5-B6-O7 -29°; C5-B6-O7-H13 5°; hydrogen bond O7-H···O1 1.93 Å | 0.00
2: O1-P2-O3-H9 -26°; O1-P2-O4-H10 164°; O1-P2-C5-B6 42°; P2-C5-B6-O7 -29°; C5-B6-O7-H13 5°; hydrogen bond O7-H···O1 1.92 Å | 7.29
3: O1-P2-O3-H9 13°; O1-P2-O4-H10 44°; O1-P2-C5-B6 -43°; P2-C5-B6-O7 -152°; C5-B6-O7-H13 2°; hydrogen bond O8-H···O1 1.94 Å | 12.16
4: O1-P2-O3-H9 24°; O1-P2-O4-H10 -160°; O1-P2-C5-B6 -178°; P2-C5-B6-O7 -97°; C5-B6-O7-H13 3° | 36.53

**O=P(O)(O)CBr**

1: O1-P2-O3-H7 33°; O1-P2-O4-H8 24°; O1-P2-C5-Br6 -66° | 0.00
2: O1-P2-O3-H7 -14°; O1-P2-O4-H8 178°; O1-P2-C5-Br6 175° | 1.00
3: O1-P2-O3-H7 -7°; O1-P2-O4-H8 11°; O1-P2-C5-Br6 -180° | 3.26